Computed conformers (gas phase, atoms numbered as in the SMILES, hydrogens last, ±0.004 eV)

CN(C)[C@@H]1C[C@@](NN)(C(N)=O)CN1:

conformer: shape | relative energy (eV)
1: C1-N2-C4-C5 58°; C5-C6-N7-N8 -177°; C6-N7-N8-H24 -84°; C5-C6-C9-N10 76°; C6-C9-N10-H26 -179°; hydrogen bond N10-H···N13 2.06 Å | 0.000
2: C1-N2-C4-C5 -169°; C5-C6-N7-N8 59°; C6-N7-N8-H24 -161°; C5-C6-C9-N10 55°; C6-C9-N10-H26 171°; hydrogen bond N8-H···O11 2.28 Å; hydrogen bond N10-H···N13 2.15 Å | 0.056
3: C1-N2-C4-C5 -70°; C5-C6-N7-N8 55°; C6-N7-N8-H24 -38°; C5-C6-C9-N10 -155°; C6-C9-N10-H26 -3° | 0.061
4: C1-N2-C4-C5 -167°; C5-C6-N7-N8 -41°; C6-N7-N8-H24 -146°; C5-C6-C9-N10 80°; C6-C9-N10-H26 -174°; hydrogen bond N10-H···N13 2.06 Å | 0.095
5: C1-N2-C4-C5 57°; C5-C6-N7-N8 -41°; C6-N7-N8-H24 98°; C5-C6-C9-N10 81°; C6-C9-N10-H26 -4°; hydrogen bond N10-H···N13 2.04 Å | 0.114

CN(C)[C@@H]1C[C@](NN)(C(N)=O)CN1:

1: C1-N2-C4-C5 -71°; C5-C6-N7-N8 -66°; C6-N7-N8-H24 -84°; C5-C6-C9-N10 -29°; C6-C9-N10-H26 -6°; hydrogen bond N10-H···N2 1.98 Å | 0.000
2: C1-N2-C4-C5 58°; C5-C6-N7-N8 163°; C6-N7-N8-H24 158°; C5-C6-C9-N10 96°; C6-C9-N10-H26 12° | 0.179
3: C1-N2-C4-C5 -178°; C5-C6-N7-N8 175°; C6-N7-N8-H24 84°; C5-C6-C9-N10 -74°; C6-C9-N10-H26 173° | 0.191
4: C1-N2-C4-C5 -57°; C5-C6-N7-N8 54°; C6-N7-N8-H24 155°; C5-C6-C9-N10 151°; C6-C9-N10-H26 169° | 0.222
5: C1-N2-C4-C5 -68°; C5-C6-N7-N8 -53°; C6-N7-N8-H24 82°; C5-C6-C9-N10 102°; C6-C9-N10-H26 -173° | 0.223

CN(C)[C@@H]1C[C@@H](NN)[C@@H]1P(C)C:

1: C1-N2-C4-C5 179°; C5-C6-N7-N8 169°; C6-N7-N8-H24 156°; C6-C9-P10-C11 -37° | 0.000
2: C1-N2-C4-C5 -53°; C5-C6-N7-N8 174°; C6-N7-N8-H24 -158°; C6-C9-P10-C11 -180° | 0.011
3: C1-N2-C4-C5 -60°; C5-C6-N7-N8 45°; C6-N7-N8-H24 -89°; C6-C9-P10-C11 -40° | 0.019
4: C1-N2-C4-C5 -172°; C5-C6-N7-N8 -79°; C6-N7-N8-H24 157°; C6-C9-P10-C11 80° | 0.020
5: C1-N2-C4-C5 -51°; C5-C6-N7-N8 -78°; C6-N7-N8-H24 157°; C6-C9-P10-C11 -166° | 0.089

CN(C)[C@@H]1C[C@@H](NN)[C@H]1P(C)C:

1: C1-N2-C4-C5 50°; C5-C6-N7-N8 -77°; C6-N7-N8-H24 -84°; C6-C9-P10-C11 -167° | 0.000
2: C1-N2-C4-C5 -68°; C5-C6-N7-N8 -66°; C6-N7-N8-H24 -85°; C6-C9-P10-C11 -166° | 0.001
3: C1-N2-C4-C5 53°; C5-C6-N7-N8 171°; C6-N7-N8-H24 89°; C6-C9-P10-C11 180° | 0.027
4: C1-N2-C4-C5 -68°; C5-C6-N7-N8 -70°; C6-N7-N8-H24 85°; C6-C9-P10-C11 -167° | 0.031
5: C1-N2-C4-C5 170°; C5-C6-N7-N8 53°; C6-N7-N8-H24 -79°; C6-C9-P10-C11 -69° | 0.062

CN(C)[C@@H]1C[C@H](NN)[C@@H]1P(C)C:

1: C1-N2-C4-C5 -170°; C5-C6-N7-N8 67°; C6-N7-N8-H24 -32°; C6-C9-P10-C11 -174° | 0.000
2: C1-N2-C4-C5 -170°; C5-C6-N7-N8 70°; C6-N7-N8-H24 -84°; C6-C9-P10-C11 87° | 0.015
3: C1-N2-C4-C5 -170°; C5-C6-N7-N8 163°; C6-N7-N8-H24 -33°; C6-C9-P10-C11 -180° | 0.027
4: C1-N2-C4-C5 -169°; C5-C6-N7-N8 -49°; C6-N7-N8-H24 89°; C6-C9-P10-C11 81° | 0.057
5: C1-N2-C4-C5 174°; C5-C6-N7-N8 69°; C6-N7-N8-H24 -33°; C6-C9-P10-C11 60° | 0.080

CN(C)[C@@H]1C[C@@](NO)(N(C)C)Cc2ccccc21:

1: C1-N2-C4-C5 -79°; C5-C6-N7-O8 44°; C6-N7-O8-H29 88°; C5-C6-N9-C10 51° | 0.000
2: C1-N2-C4-C5 66°; C5-C6-N7-O8 -53°; C6-N7-O8-H29 -125°; C5-C6-N9-C10 167° | 0.006
3: C1-N2-C4-C5 -177°; C5-C6-N7-O8 -91°; C6-N7-O8-H29 83°; C5-C6-N9-C10 -61°; hydrogen bond O8-H···N2 1.79 Å | 0.019
4: C1-N2-C4-C5 -79°; C5-C6-N7-O8 38°; C6-N7-O8-H29 123°; C5-C6-N9-C10 168° | 0.042
5: C1-N2-C4-C5 -144°; C5-C6-N7-O8 -53°; C6-N7-O8-H29 -126°; C5-C6-N9-C10 -64° | 0.080